Reaction enthalpies from bond strengths, computed (isolated molecules, 298.15 K, bond dissociation enthalpies in kJ/mol, ±1.9 kJ/mol)

COCCCO + OO → OCCCO + COO
Broken: C-O in COCCCO 367.8, O-O in OO 209.5
Formed: C-O in OCCCO 401.1, O-O in COO 184.3
ΔH = 577.3 - 585.4 = -8.1 kJ/mol